**Calculated reaction energies (gas phase, 298.15 K, ±4 kJ/mol)**

reaction	type	reaction enthalpy (kJ/mol)	ΔG (kJ/mol)	log10 K
COCc1cccc(C[Si](C)(C)C)c1 + O[N+](=O)[O-] → COCc1cc(C[Si](C)(C)C)cc([N+](=O)[O-])c1 + O	nitration of the aromatic ring with nitric acid	-131	-124	21.8
COCc1cccc(C[Si](C)(C)C)c1 + ClCl → COCc1cc(Cl)cc(C[Si](C)(C)C)c1 + Cl	chlorination of the aromatic ring	-125	-122	21.4
COCc1cccc(C[Si](C)(C)C)c1 + C → COC + Cc1cccc(C[Si](C)(C)C)c1	exchange of groups with methane	20	10	-1.7
COCc1cccc(C[Si](C)(C)C)c1 + ClCl → C[Si](C)(C)Cc1cccc(COCCl)c1 + Cl	chlorination of a saturated carbon	-139	-134	23.6
COCc1cccc(Cc2ccc(F)cc2)c1 + C → COC + Cc1cccc(Cc2ccc(F)cc2)c1	exchange of groups with methane	19	8	-1.4
COCc1cccc(Cc2ccc(F)cc2)c1 + O[N+](=O)[O-] → COCc1cc(Cc2ccc(F)cc2)ccc1[N+](=O)[O-] + O	nitration of the aromatic ring with nitric acid	-122	-114	20.0
COCc1cccc(Cc2ccc(F)cc2)c1 + ClCl → COCc1cccc(C(Cl)c2ccc(F)cc2)c1 + Cl	chlorination of a saturated carbon	-118	-114	20.1
COCc1cccc(Cc2ccc(F)cc2)c1 + O[N+](=O)[O-] → COCc1cccc(Cc2ccc(F)cc2)c1[N+](=O)[O-] + O	nitration of the aromatic ring with nitric acid	-117	-109	19.1
COCc1cccc(N[N+](=O)[O-])c1 + O[N+](=O)[O-] → COCc1cccc(N[N+](=O)[O-])c1[N+](=O)[O-] + O	nitration of the aromatic ring with nitric acid	-109	-100	17.5
COCc1cccc(N[N+](=O)[O-])c1 + ClCl → COCc1ccc(Cl)c(N[N+](=O)[O-])c1 + Cl	chlorination of the aromatic ring	-121	-118	20.8
COCc1cccc(N[N+](=O)[O-])c1 + O[N+](=O)[O-] → COCc1cc(N[N+](=O)[O-])ccc1[N+](=O)[O-] + O	nitration of the aromatic ring with nitric acid	-119	-111	19.5
COCc1cccc(N[N+](=O)[O-])c1 + ClCl → COCc1cc(Cl)cc(N[N+](=O)[O-])c1 + Cl	chlorination of the aromatic ring	-120	-119	20.9
COCc1cccc(OO)c1 + O[N+](=O)[O-] → COCc1cc(OO)ccc1[N+](=O)[O-] + O	nitration of the aromatic ring with nitric acid	-125	-117	20.6
COCc1cccc(OO)c1 + CSC → COCc1cccc(O)c1 + CS(C)=O	oxidation of dimethyl sulfide by the hydroperoxide	-206	-202	35.4
COCc1cccc(OO)c1 + ClCl → OOc1cccc(COCCl)c1 + Cl	chlorination of a saturated carbon	-137	-133	23.3
COCc1cccc(OO)c1 + ClCl → COCc1cc(OO)ccc1Cl + Cl	chlorination of the aromatic ring	-124	-122	21.4